Relaxed molecules: computed positions (nm); atoms in no particular order

atom	x (nm)	y (nm)	z (nm)
C1	0.0437	0.0610	0.3449
H2	-0.1404	-0.2125	-0.0123
H3	-0.1459	0.0081	-0.4111
C4	0.0829	0.0385	-0.2650
H5	-0.0318	0.2741	-0.1808
C6	-0.1186	-0.0579	-0.1506
O7	0.1981	-0.1022	0.4770
C8	-0.1470	0.0927	-0.3423
H9	0.2227	-0.1295	0.2030
C10	-0.0817	-0.1265	-0.0411
C11	0.0313	-0.0995	0.0491
C12	0.1370	-0.1842	0.2416
O13	0.0337	-0.1953	0.1462
H14	0.1309	0.1067	0.2993
O15	0.1116	-0.0095	0.0451
S16	0.0822	-0.1043	0.3927
H17	-0.1090	0.1800	-0.3953
H18	-0.2504	0.1125	-0.3140
H19	-0.2067	-0.0985	-0.1993
H20	0.0169	0.1116	0.4375
H21	0.0871	-0.0480	-0.3312
C22	-0.0667	0.1862	-0.1264
H23	0.1645	-0.2846	0.2733
H24	-0.0037	0.1726	-0.0390
H25	0.1493	0.0216	-0.1808
H26	-0.0408	0.0601	0.2767
O27	-0.0385	-0.1676	0.4360
C28	-0.0609	0.0642	-0.2190
H29	-0.1690	0.2050	-0.0940
H30	0.1189	0.1253	-0.3206

Bonds of each atom but hydrogen, with their lengths:
C1: H14 0.1085, S16 0.1763, H20 0.1089, H26 0.1086
C4: H21 0.1090, H25 0.1086, C28 0.1532, H30 0.1092
C6: C10 0.1344, H19 0.1085, C28 0.1514
O7: S16 0.1433
C8: H3 0.1090, H17 0.1090, H18 0.1090, C28 0.1531
C10: H2 0.1080, C6 0.1344, C11 0.1471
C11: C10 0.1471, O13 0.1364, O15 0.1207
C12: H9 0.1087, O13 0.1411, S16 0.1795, H23 0.1088
O13: C11 0.1364, C12 0.1411
O15: C11 0.1207
S16: C1 0.1763, O7 0.1433, C12 0.1795, O27 0.1430
C22: H5 0.1091, H24 0.1086, C28 0.1533, H29 0.1089
O27: S16 0.1430
C28: C4 0.1532, C6 0.1514, C8 0.1531, C22 0.1533

Double bonds: C6=C10, O7=S16, C11=O15, S16=O27

SMILES: CC(C)(C)/C=C\C(=O)OCS(C)(=O)=O

Atoms in the order of the SMILES: C4, C28, C8, C22, C6, C10, C11, O15, O13, C12, S16, C1, O27, O7

atom	x (nm)	y (nm)	z (nm)
C1	0.0864	-0.0206	-0.0799
H2	0.0630	-0.1721	0.2159
C3	-0.1042	0.0535	-0.2236
O4	-0.0800	-0.0270	0.1827
H5	0.0217	0.0149	0.3581
H6	-0.0512	-0.1951	0.0811
H7	0.0773	0.0469	-0.3161
H8	0.2075	-0.0879	0.0636
H9	-0.0981	0.1340	0.3029
H10	-0.0598	0.0997	-0.4135
C11	0.0104	-0.1226	0.1340
N12	0.1108	-0.0665	0.0471
H13	-0.1095	0.0106	-0.0254
O14	-0.2223	0.0818	-0.2244
H15	0.0592	0.1226	0.2212
C16	-0.0198	0.0662	0.2710
N17	-0.0217	0.0599	-0.3298
N18	-0.0461	0.0072	-0.1040
O19	0.1765	-0.0056	-0.1607

Bonds of each atom but hydrogen, with their lengths:
C1: N12 0.1372, N18 0.1375, O19 0.1219
C3: O14 0.1214, N17 0.1346, N18 0.1408
O4: C11 0.1403, C16 0.1418
C11: H2 0.1092, O4 0.1403, H6 0.1089, N12 0.1441
N12: C1 0.1372, H8 0.1004, C11 0.1441
O14: C3 0.1214
C16: O4 0.1418, H5 0.1093, H9 0.1084, H15 0.1091
N17: C3 0.1346, H7 0.1008, H10 0.1002
N18: C1 0.1375, C3 0.1408, H13 0.1010
O19: C1 0.1219

Double bonds: C1=O19, C3=O14

SMILES: COCNC(=O)NC(N)=O

Atoms in the order of the SMILES: C16, O4, C11, N12, C1, O19, N18, C3, N17, O14